**Calculated isomers (isolated molecules, 298.15 K)**

**C11H13NO (±1 kJ/mol)**

| isomer | enthalpy above the lowest of these (kJ/mol) |
| --- | --- |
| CC(=O)C/C=N\Cc1ccccc1 | 11.1 |
| CC(=O)C/C=N/Cc1ccccc1 | 0.0 |

**C11H11BrClFN4O3S (±1.3 kJ/mol)**

| isomer | enthalpy above the lowest of these (kJ/mol) |
| --- | --- |
| O=CC#C[C@@H]1SO[C@@H]([C@@H](O)Cl)C[C@H](F)[C@H]1[C@H](Br)n1cnnn1 | 15.9 |
| O=CC#C[C@@H]1SO[C@@H]([C@@H](O)Cl)C[C@H](F)[C@@H]1[C@@H](Br)n1cnnn1 | 0.0 |
| O=CC#C[C@@H]1SO[C@@H]([C@@H](O)Cl)C[C@H](F)[C@@H]1[C@H](Br)n1cnnn1 | 8.0 |
| O=CC#C[C@@H]1SO[C@@H]([C@@H](O)Cl)C[C@@H](F)[C@H]1[C@@H](Br)n1cnnn1 | 15.6 |

**C18H23N3OS2 (±4 kJ/mol)**

| isomer | enthalpy above the lowest of these (kJ/mol) |
| --- | --- |
| C(#Cc1ccoc1)/N=N/[C@@]12CNCS[C@H]1C[C@@H]1CCCSC[C@@H]1C2 | 0.0 |
| ON[C@@H]1C[C@@]2(CCc3ccccc3)NC[C@@]2(C#C[C@H]2NCCS2)S1 | 31.8 |

**C11H11ClO2 (±1 kJ/mol)**

| isomer | enthalpy above the lowest of these (kJ/mol) |
| --- | --- |
| O=C(/C=C(\O)Cc1ccccc1)CCl | 0.0 |
| O=C(/C=C(/O)Cc1ccccc1)CCl | 40.4 |

**C4H8BNOS (±1.5 kJ/mol)**

| isomer | enthalpy above the lowest of these (kJ/mol) |
| --- | --- |
| C[S@@](=O)BCCC#N | 14.1 |
| C[S@@](=O)CBCC#N | 0.0 |

**C10H19O3P (±3 kJ/mol)**

| isomer | enthalpy above the lowest of these (kJ/mol) |
| --- | --- |
| CP(C)CC1(OCC(=O)O)CCCC1 | 192.3 |
| CC(=O)O[C@@H]1CCC[C@H](P(C)(C)=O)C1 | 0.0 |

**C8H11NO (±0.8 kJ/mol)**

| isomer | enthalpy above the lowest of these (kJ/mol) |
| --- | --- |
| C=CCOC/C=C/CC#N | 0.0 |
| C=CCOC/C=C\CC#N | 5.9 |

**C13H13NS (±1 kJ/mol)**

| isomer | enthalpy above the lowest of these (kJ/mol) |
| --- | --- |
| CS/C=C(/c1ccc(C#N)cc1)C1CC1 | 0.0 |
| CS/C=C(\c1ccc(C#N)cc1)C1CC1 | 7.2 |